## Bond lengths and angles, calculated (gas phase, atoms numbered as in the SMILES, hydrogens last)

### C[Si](C)(C)CCF

bond: length (Å)
C1-Si2: 1.869
Si2-C3: 1.869
Si2-C4: 1.866
Si2-C5: 1.883
C5-C6: 1.505
C6-F7: 1.395

angle: value (degrees)
C1-Si2-C3: 109.5
C1-Si2-C4: 109.8
C1-Si2-C5: 109.8
C3-Si2-C4: 109.9
C3-Si2-C5: 109.8
C4-Si2-C5: 108.0
Si2-C5-C6: 114.5
C5-C6-F7: 110.7

### C[Si](C)(C)CCO

bond: length (Å)
C1-Si2: 1.870
Si2-C3: 1.867
Si2-C4: 1.869
Si2-C5: 1.881
C5-C6: 1.518
C6-O7: 1.423

angle: value (degrees)
C1-Si2-C3: 109.7
C1-Si2-C4: 109.6
C1-Si2-C5: 109.5
C3-Si2-C4: 109.8
C3-Si2-C5: 108.5
C4-Si2-C5: 109.6
Si2-C5-C6: 114.7
C5-C6-O7: 113.4

### Cc1ccc(CCB(O)O)cc1

bond: length (Å)
C1-C2: 1.502
C2:C3: 1.391
C3:C4: 1.394
C4:C5: 1.394
C5-C6: 1.508
C6-C7: 1.537
C7-B8: 1.580
B8-O9: 1.364
B8-O10: 1.365
C5:C11: 1.398
C11:C12: 1.388
C12:C2: 1.397

angle: value (degrees)
C1-C2-C3: 121.2
C1-C2-C12: 120.9
C3-C2-C12: 117.9
C2-C3-C4: 121.0
C3-C4-C5: 121.1
C4-C5-C6: 121.4
C4-C5-C11: 117.8
C6-C5-C11: 120.8
C5-C6-C7: 113.8
C6-C7-B8: 117.0
C7-B8-O9: 117.6
C7-B8-O10: 125.1
O9-B8-O10: 117.3
C5-C11-C12: 121.0

### Cc1ccc(CCBr)cc1

bond: length (Å)
C1-C2: 1.502
C2:C3: 1.394
C3:C4: 1.390
C4:C5: 1.394
C5-C6: 1.505
C6-C7: 1.518
C7-Br8: 1.948
C5:C9: 1.394
C9:C10: 1.390
C10:C2: 1.394

angle: value (degrees)
C1-C2-C3: 120.9
C1-C2-C10: 120.9
C3-C2-C10: 118.1
C2-C3-C4: 121.0
C3-C4-C5: 120.8
C4-C5-C6: 120.8
C4-C5-C9: 118.3
C6-C5-C9: 120.8
C5-C6-C7: 109.8
C6-C7-Br8: 111.1
C5-C9-C10: 120.8
C9-C10-C2: 121.0